Calculated forces (kcal/mol/Å, ±0.2) and positions (Å), a distorted molecule. Atoms in the order of the SMILES, hydrogens last

CC(C)[C@@H](Cl)CCC(N)=O

Energy above the relaxed shape: 13.2 kcal/mol

24
forces, positions
C 1.6 18.8 -19.6 -0.388 -0.663 2.727
C 18.4 -26.2 -21.6 0.428 -1.061 1.511
C 17.0 15.1 18.3 1.833 -0.473 1.537
C -2.4 4.7 36.1 -0.213 -0.747 0.124
Cl -3.3 -3.1 -3.7 -1.641 -1.819 -0.087
C 83.3 -0.1 -75.7 -0.668 0.703 0.019
C -0.1 14.5 57.6 -1.057 1.021 -1.472
C -50.9 -8.7 -83.9 0.107 0.941 -2.379
N -45.5 11.0 97.1 -0.239 0.772 -3.756
O 57.5 4.2 24.9 1.240 1.064 -2.072
H -11.2 -5.7 -0.5 -1.386 -1.054 2.665
H 4.4 3.0 7.4 0.072 -1.047 3.623
H 2.3 -9.7 9.4 -0.465 0.439 2.738
H -8.7 7.9 0.3 0.594 -2.156 1.522
H -2.1 2.3 0.9 1.801 0.617 1.582
H -6.7 -7.1 2.1 2.453 -0.692 0.663
H -11.6 0.0 -15.6 2.399 -0.776 2.451
H -2.0 1.6 0.7 0.492 -1.014 -0.660
H -48.3 12.6 39.6 -1.426 0.923 0.661
H -26.2 -15.4 -1.0 0.246 1.343 0.235
H -0.8 2.4 -5.4 -1.431 2.043 -1.483
H -16.0 -14.1 -13.4 -1.857 0.378 -1.738
H 47.3 -5.8 -48.3 0.485 0.694 -4.366
H 4.1 -2.2 -5.6 -1.200 0.647 -4.010